## Enthalpies of isomers (calculated, isolated molecules, 298.15 K)

### C9H8S (±1.9 kJ/mol)

isomer: relative enthalpy (kJ/mol)
C1=C[C@@H]2[C@H]1[C@@H]2c1cccs1: 187.9
C=CC1=C[C@H]1c1cccs1: 182.3
S[C@H]1C=C1c1ccccc1: 106.8
C1=CC(c2cccs2)C=C1: 0.0

### C6H8N2O3 (±2 kJ/mol)

CC(C)c1coc([N+](=O)[O-])n1: 379.8
COC(=O)CC(=O)CC=[N+]=[N-]: 215.1
C#CCNC(=O)OCC(N)=O: 133.0
CC(=O)N[C@H]1NC(=O)[C@H]1C=O: 55.2
N#CCC(=O)OC(=O)CCN: 53.7
CC(=O)OCNC(=O)CC#N: 0.0

### C9H16O3S (±1 kJ/mol)

CS(=O)(=O)[C@@H]1CC[C@H]([C@H]2CO2)CC1: 14.2
CS(=O)(=O)[C@@H]1CC[C@@H]([C@H]2CO2)CC1: 0.0

### C11H16O (±0.9 kJ/mol)

C=C[C@H](CC)OC/C=C\C#CC: 0.7
C=C[C@H](CC)OC/C=C/C#CC: 0.0